**Molecules in contact, computed (isolated molecules, best geometry found, against the relaxed molecules far apart, ±0.004 eV)**

pair	interaction energy (eV)	closest contact
CC(C)C(Cl)Cl with Oc1ccccc1	-0.265	H···O 2.48 Å